## Tautomers, calculated (isolated molecules, 298.15 K, machine-learned potential, ±0.5 kcal/mol)

tautomer A                           tautomer B                           ΔH (A to B) (kcal/mol)  ΔG (A to B) (kcal/mol)
COCC(Nc1ccc([N+](=O)[O-])cc1)C(=O)O  COC=C(Nc1ccc([N+](=O)[O-])cc1)C(O)O  22.9                    22.4
COCC(Nc1ccc([N+](=O)[O-])cc1)C(=O)O  COCC(Nc1ccc([N+](=O)[O-])cc1)=C(O)O  19.7                    20.0
COCC(Nc1ccc([N+](=O)[O-])cc1)C(=O)O  COCC(=Nc1ccc([N+](=O)[O-])cc1)C(O)O  23.1                    23.1
CCCNC(=O)C(N)C1CC1                   CCCNC(O)C(=N)C1CC1                   20.6                    20.5
CCCNC(=O)C(N)C1CC1                   CCCN=C(O)C(N)C1CC1                   13.8                    13.9
CCCNC(=O)C(N)C1CC1                   CCCNC(O)=C(N)C1CC1                   26.7                    26.2
CCCNC(=O)C(N)C1CC1                   CCCNC(O)C(N)=C1CC1                   36.4                    36.0
CC(C)CC(=O)OP(=O)(O)O                CC(C)C=C(O)OP(=O)(O)O                25.1                    24.9
O=C(CC(O)CCl)CC(F)(F)F               OC(=CC(O)CCl)CC(F)(F)F               6.6                     6.9
O=C(CC(O)CCl)CC(F)(F)F               OC(=CC(F)(F)F)CC(O)CCl               8.2                     8.6